# Isomers, calculated (isolated molecules, 298.15 K)

## C5H13NOSi (±0.008 eV)

isomer	ΔH relative to the lowest isomer listed (eV)
CC/N=C(/C[SiH3])OC	0.148
CC/N=C(\C[SiH3])OC	0.000

## C13H20ClN3O2 (±0.04 eV)

isomer	ΔH relative to the lowest isomer listed (eV)
O=[N+]([O-])[C@H]1CC[C@@H]2CC[C@@](Cl)(/N=C/[C@H]3CCNC3)[C@@H]21	3.150
CC(C)c1cccc(C(=O)OCN(C)[C@H](Cl)CN)n1	0.158
CO[C@]12CN(C(N)=O)[C@@H](Cl)[C@]1(C)CCCC[C@@H]2C#N	0.000

## C17H28N4OS (±0.014 eV)

isomer	ΔH relative to the lowest isomer listed (eV)
C=CN(O)[C@H]1[C@H](SC)[C@H]2CCCN[C@@]21/N=C\[C@]12CCNC[C@H]1C2	0.224
C=CN(O)[C@H]1[C@@H](SC)[C@H]2CCCN[C@]21/N=C\[C@]12CCNC[C@H]1C2	0.177
C=CN(O)[C@H]1[C@@H](SC)[C@H]2CCCN[C@]21/N=C/[C@]12CCNC[C@H]1C2	0.000

## C7H8O2 (±0.008 eV)

isomer	ΔH relative to the lowest isomer listed (eV)
C#CCC(=O)/C=C\OC	0.164
C#CCC(=O)/C=C/OC	0.000